## Geometry of COC(=O)[C@@H]1CO[C@@H](NO)[C@H](CN)C1, C8H16N2O4, calculated (isolated molecules, Å, at the energy minimum)

30
C8H16N2O4
C 3.5083 -1.5566 -3.0401
O 2.1785 -1.3558 -2.5475
C 2.1133 -0.9302 -1.2747
O 3.0853 -0.7311 -0.5920
C 0.6811 -0.7246 -0.8475
C 0.0435 0.3984 -1.6654
O -1.2917 0.6040 -1.2612
C -1.3890 1.0229 0.0863
N -2.8062 1.2806 0.2811
O -2.9343 2.3119 1.2664
C -0.8635 -0.0647 1.0216
C -0.9066 0.2988 2.5025
N -2.2718 0.3428 3.0420
C 0.5774 -0.3971 0.6328
H 3.3919 -1.8898 -4.0646
H 4.0202 -2.3091 -2.4463
H 4.0712 -0.6280 -2.9982
H 0.1316 -1.6410 -1.0750
H 0.6222 1.3223 -1.5341
H 0.0158 0.1469 -2.7217
H -0.8082 1.9484 0.2300
H -3.1341 1.7250 -0.5692
H -2.9754 1.7726 2.0796
H -1.4957 -0.9434 0.8526
H -0.2795 -0.4218 3.0372
H -0.4571 1.2842 2.6437
H -2.2439 0.4267 4.0493
H -2.7581 -0.5184 2.8278
H 1.2258 0.4557 0.8530
H 0.9489 -1.2292 1.2315

Rotational constants (GHz): 1.617, 0.330, 0.288